Computed electron affinities of radicals (gas phase, 298.15 K, ±2 kJ/mol)

radical	anion	electron affinity (kJ/mol)
C#CCC(=O)O[CH]C(=O)OC	C#CCC(=O)O[CH-]C(=O)OC	182.2
C#C[CH]C(=O)OCC(=O)OC	C#C[CH-]C(=O)OCC(=O)OC	211.7
[C]#CCC(=O)OCC(=O)OC	[C-]#CCC(=O)OCC(=O)OC	313.8